Isomers (computed, isolated molecules, 298.15 K)

C6H10ClNO3S (±0.2 kcal/mol):

| isomer | relative enthalpy (kcal/mol) |
| --- | --- |
| CS(=O)(=O)[C@]1(C=O)CC[C@H](Cl)N1 | 3.1 |
| CS(=O)(=O)[C@]1(C=O)CC[C@@H](Cl)N1 | 0.0 |

C6H12N2O3 (±0.5 kcal/mol):

| isomer | relative enthalpy (kcal/mol) |
| --- | --- |
| O=C(O)N1CCCC[C@H]1NO | 32.8 |
| CC(=O)NC[C@](N)(O)[C@H]1CO1 | 29.9 |
| CC(=O)ONC(=O)NC(C)C | 27.2 |
| COCOC(=N)CNC(C)=O | 26.6 |
| CN(C)COC(=O)NCC=O | 23.7 |
| COC(=O)CC(=O)N(C)CN | 12.2 |
| N=C(CCC(=O)O)OCCN | 11.7 |
| CC(=O)COC(=O)NCCN | 10.2 |
| CC(=O)OCN(C)C(=O)CN | 9.6 |
| CC(=O)CNC(=O)OCCN | 9.1 |
| CCOC(=O)[C@H](N)NC(C)=O | 2.4 |
| CCNC(=O)NCC(=O)OC | 0.0 |

C13H24N2 (±0.2 kcal/mol):

| isomer | relative enthalpy (kcal/mol) |
| --- | --- |
| C1CC[C@H]2CNC[C@H]3NCC[C@H]3[C@H]2CC1 | 4.5 |
| C1CC[C@H]2CNC[C@@H]3NCC[C@H]3[C@H]2CC1 | 1.4 |
| C1CC[C@H]2CNC[C@H]3NCC[C@H]3[C@@H]2CC1 | 1.4 |
| C1CC[C@H]2CNC[C@H]3NCC[C@@H]3[C@H]2CC1 | 0.0 |